**Computed enthalpies of homolysis (gas phase, 298.15 K, from a machine-learned potential, ±0.02 eV)**

C=CCOC(O)C=C

bond	radicals formed	enthalpy of homolysis (eV)
C-O	[CH2]C=C + C=CC([O])O	3.085
C-O	C=CC[O] + C=C[CH]O	3.233
C-H	C=C[CH]OC(O)C=C + [H]	3.519
C-H	C=CCO[C](O)C=C + [H]	3.609
C-O	C=C[CH]OCC=C + [OH]	3.633
C-C	[CH]=C + [CH2]OC(O)C=C	4.234
C-C	C=CCO[CH]O + [CH]=C	4.316
O-H	C=CCOC([O])C=C + [H]	4.615
C-H	C=[C]COC(O)C=C + [H]	4.718
C-H	C=[C]C(O)OCC=C + [H]	4.804
C-H	[CH]=CCOC(O)C=C + [H]	4.835
C-H	[CH]=CC(O)OCC=C + [H]	4.842

C=CCOC([SiH3])C=C

bond	radicals formed	enthalpy of homolysis (eV)
C-O	[CH2]C=C + C=CC([O])[SiH3]	2.656
C-Si	C=C[CH]OCC=C + [SiH3]	2.765
C-O	C=CC[O] + C=C[CH][SiH3]	2.920
C-H	C=CCO[C]([SiH3])C=C + [H]	3.389
C-H	C=C[CH]OC([SiH3])C=C + [H]	3.493
C-C	C=CCO[CH][SiH3] + [CH]=C	3.967
Si-H	C=CCOC([SiH2])C=C + [H]	4.026
C-C	[CH]=C + [CH2]OC([SiH3])C=C	4.222
C-H	C=[C]C([SiH3])OCC=C + [H]	4.701
C-H	C=[C]COC([SiH3])C=C + [H]	4.708
C-H	[CH]=CCOC([SiH3])C=C + [H]	4.827
C-H	[CH]=CC([SiH3])OCC=C + [H]	4.854

C=CCOCC=CBr

bond	radicals formed	enthalpy of homolysis (eV)
C-O	C=CC[O] + [CH2]C=CBr	3.021
C-O	[CH2]C=C + [O]CC=CBr	3.075
C-H	C=CCO[CH]C=CBr + [H]	3.470
C-Br	[CH]=CCOCC=C + [Br]	3.507
C-H	C=C[CH]OCC=CBr + [H]	3.519
C-C	[CH2]OCC=C + [CH]=CBr	4.197
C-C	[CH]=C + [CH2]OCC=CBr	4.231
C-H	C=CCOC[C]=CBr + [H]	4.653
C-H	C=CCOCC=[C]Br + [H]	4.686
C-H	C=[C]COCC=CBr + [H]	4.740
C-H	[CH]=CCOCC=CBr + [H]	4.835

C=CCOCC=CC(=C)C

bond	radicals formed	enthalpy of homolysis (eV)
C-O	C=CC[O] + [CH2]C=CC(=C)C	2.896
C-O	[CH2]C=C + C=C(C)C=CC[O]	3.082
C-H	C=CCO[CH]C=CC(=C)C + [H]	3.333
C-H	C=C[CH]OCC=CC(=C)C + [H]	3.499
C-H	[CH2]C(=C)C=CCOCC=C + [H]	3.941
C-C	C=[C]C=CCOCC=C + [CH3]	4.024
C-C	[CH]=C + [CH2]OCC=CC(=C)C	4.211
C-C	[CH2]OCC=C + [CH]=CC(=C)C	4.256
C-H	C=CCOCC=[C]C(=C)C + [H]	4.482
C-H	C=[C]COCC=CC(=C)C + [H]	4.731
C-H	C=CCOC[C]=CC(=C)C + [H]	4.754
C-H	[CH]=CCOCC=CC(=C)C + [H]	4.826
C-H	[CH]=C(C)C=CCOCC=C + [H]	4.887
C-C	[CH]=CCOCC=C + C=[C]C	4.959

C=CCOCC=CC(C)(C)C

bond	radicals formed	enthalpy of homolysis (eV)
C-O	[CH2]C=C + CC(C)(C)C=CC[O]	3.079
C-O	C=CC[O] + [CH2]C=CC(C)(C)C	3.116
C-C	C=CCOCC=C[C](C)C + [CH3]	3.180
C-H	C=C[CH]OCC=CC(C)(C)C + [H]	3.499
C-H	C=CCO[CH]C=CC(C)(C)C + [H]	3.538
C-C	[CH]=C + [CH2]OCC=CC(C)(C)C	4.207
C-C	[CH2]OCC=C + [CH]=CC(C)(C)C	4.231
C-C	[CH]=CCOCC=C + C[C](C)C	4.284
C-H	[CH2]C(C)(C)C=CCOCC=C + [H]	4.434
C-H	C=CCOCC=[C]C(C)(C)C + [H]	4.696
C-H	C=[C]COCC=CC(C)(C)C + [H]	4.728
C-H	C=CCOC[C]=CC(C)(C)C + [H]	4.730
C-H	[CH]=CCOCC=CC(C)(C)C + [H]	4.827

C=CCOCC=CC(C)=O

bond	radicals formed	enthalpy of homolysis (eV)
C-O	C=CC[O] + [CH2]C=CC(C)=O	2.964
C-O	[CH2]C=C + CC(=O)C=CC[O]	3.080
C-H	C=CCO[CH]C=CC(C)=O + [H]	3.307
C-H	C=C[CH]OCC=CC(C)=O + [H]	3.535
C-C	C=CCOCC=C[C]=O + [CH3]	3.643
C-H	[CH2]C(=O)C=CCOCC=C + [H]	4.155
C-C	[CH]=CCOCC=C + C[C]=O	4.196
C-C	[CH]=C + [CH2]OCC=CC(C)=O	4.215
C-C	[CH2]OCC=C + [CH]=CC(C)=O	4.240
C-H	C=CCOC[C]=CC(C)=O + [H]	4.735
C-H	C=[C]COCC=CC(C)=O + [H]	4.741
C-H	[CH]=CCOCC=CC(C)=O + [H]	4.836
C-H	C=CCOCC=[C]C(C)=O + [H]	4.843

C=CCOCC=CC(F)F

bond	radicals formed	enthalpy of homolysis (eV)
C-O	[CH2]C=C + [O]CC=CC(F)F	3.088
C-O	C=CC[O] + [CH2]C=CC(F)F	3.099
C-H	C=CCO[CH]C=CC(F)F + [H]	3.473
C-H	C=C[CH]OCC=CC(F)F + [H]	3.526
C-H	C=CCOCC=C[C](F)F + [H]	3.965
C-C	[CH]=C + [CH2]OCC=CC(F)F	4.224
C-C	[CH2]OCC=C + [CH]=CC(F)F	4.284
C-F	C=CCOCC=C[CH]F + [F]	4.581
C-C	[CH]=CCOCC=C + F[CH]F	4.591
C-H	C=[C]COCC=CC(F)F + [H]	4.745
C-H	C=CCOC[C]=CC(F)F + [H]	4.769
C-H	[CH]=CCOCC=CC(F)F + [H]	4.822
C-H	C=CCOCC=[C]C(F)F + [H]	4.887

C=CCOCC=CC(N)=O

bond	radicals formed	enthalpy of homolysis (eV)
C-O	C=CC[O] + [CH2]C=CC(N)=O	3.023
C-O	[CH2]C=C + NC(=O)C=CC[O]	3.074
C-H	C=CCO[CH]C=CC(N)=O + [H]	3.382
C-H	C=C[CH]OCC=CC(N)=O + [H]	3.490
C-C	[CH]=C + [CH2]OCC=CC(N)=O	4.213
C-N	C=CCOCC=C[C]=O + [NH2]	4.257
C-C	[CH2]OCC=C + [CH]=CC(N)=O	4.276
C-C	[CH]=CCOCC=C + N[C]=O	4.361
C-H	C=[C]COCC=CC(N)=O + [H]	4.740
C-H	C=CCOC[C]=CC(N)=O + [H]	4.768
C-H	[CH]=CCOCC=CC(N)=O + [H]	4.821
C-H	C=CCOCC=[C]C(N)=O + [H]	4.831
N-H	C=CCOCC=CC([NH])=O + [H]	4.850